**Proton affinities (calculated, isolated molecules, 298.15 K, machine-learned potential, ±1.9 kJ/mol)**

N#Cc1ncncn1

{"ion_formed": "N#Cc1nc[nH+]cn1", "atom": "N", "proton_affinity_kj_per_mol": 795}
{"ion_formed": "N#Cc1ncnc[nH+]1", "atom": "N", "proton_affinity_kj_per_mol": 788}
{"ion_formed": "[NH+]#Cc1ncncn1", "atom": "N", "proton_affinity_kj_per_mol": 749}

CCCC(CN)CO

{"ion_formed": "CCCC(C[NH3+])CO", "atom": "N", "proton_affinity_kj_per_mol": 959}

NC1(S(=O)(=O)c2ccn(C(F)(F)NC(=O)c3nc[nH]n3)n2)CNC1

{"ion_formed": "NC1(S(=O)(=O)c2ccn(C(F)(F)NC(=O)c3nc[nH]n3)n2)C[NH2+]C1", "atom": "N", "proton_affinity_kj_per_mol": 1002}
{"ion_formed": "[NH3+]C1(S(=O)(=O)c2ccn(C(F)(F)NC(=O)c3nc[nH]n3)n2)CNC1", "atom": "N", "proton_affinity_kj_per_mol": 958}
{"ion_formed": "NC1(S(=O)(=O)c2ccn(C(F)(F)NC(=O)c3n[nH]c[nH+]3)n2)CNC1", "atom": "N", "proton_affinity_kj_per_mol": 924}
{"ion_formed": "NC1(S(=O)(=O)c2ccn(C(F)(F)NC(=O)c3nc[nH]n3)[nH+]2)CNC1", "atom": "N", "proton_affinity_kj_per_mol": 907}
{"ion_formed": "NC1(S(=O)(=O)c2ccn(C(F)(F)NC(=O)c3nc[nH][nH+]3)n2)CNC1", "atom": "N", "proton_affinity_kj_per_mol": 870}

C#CC1CC1OC

{"ion_formed": "C#CC1CC1[OH+]C", "atom": "O", "proton_affinity_kj_per_mol": 813}

NC(Br)C(=O)NCC=O

{"ion_formed": "NC(Br)C(=[OH+])NCC=O", "atom": "O", "proton_affinity_kj_per_mol": 882}
{"ion_formed": "[NH3+]C(Br)C(=O)NCC=O", "atom": "N", "proton_affinity_kj_per_mol": 873}

CS(=O)C[SiH2]CN

{"ion_formed": "CS(=O)C[SiH2]C[NH3+]", "atom": "N", "proton_affinity_kj_per_mol": 989}